Computed reaction enthalpies from bond strengths (isolated molecules, 298.15 K, bond dissociation enthalpies in kJ/mol, ±2 kJ/mol)

CC(=O)OCOC(=O)NCC(C)(C)C + water, O → CC(=O)OCOC(=O)NCO + isobutane, CC(C)C; broken C-C in CC(=O)OCOC(=O)NCC(C)(C)C 345, O-H in water, O 496; formed C-O in CC(=O)OCOC(=O)NCO 390, C-H in isobutane, CC(C)C 405; ΔH 841 - 795 = 46 kJ/mol

CC(=O)OCOC(=O)NCCN + water, O → CC(=O)OCOC(=O)NCCO + ammonia, N; broken C-N in CC(=O)OCOC(=O)NCCN 368, O-H in water, O 496; formed C-O in CC(=O)OCOC(=O)NCCO 403, N-H in ammonia, N 449; ΔH 864 - 852 = 12 kJ/mol